Reaction thermochemistry, calculated (isolated molecules, 298.15 K, from a machine-learned potential, ±3 kJ/mol)

reaction	type	ΔH (kJ/mol)	ΔG (kJ/mol)
OB(O)c1cnncn1 + nitric acid, O[N+](=O)[O-] ⇌ O=[N+]([O-])c1nncnc1B(O)O + water, O	nitration of the aromatic ring with nitric acid	-115	-109
OB(O)c1cnncn1 + chlorine, ClCl ⇌ OB(O)c1cnnc(Cl)n1 + hydrogen chloride, Cl	chlorination of the aromatic ring	-147	-144
OB(O)c1cnncn1 + nitric acid, O[N+](=O)[O-] ⇌ O=[N+]([O-])c1nncc(B(O)O)n1 + water, O	nitration of the aromatic ring with nitric acid	-121	-115
OB(O)c1cnncn1 + chlorine, ClCl ⇌ OB(O)c1ncnnc1Cl + hydrogen chloride, Cl	chlorination of the aromatic ring	-136	-132